Snake of single atoms of Si, Si12, computed

Start (Å):
Si (-0.03, -0.03, 0.03); Si (0.98, 1.71, 0.03); Si (2.71, 2.53, -0.02); Si (4.06, 1.44, -0.04); Si (5.22, -0.27, -0.04); Si (6.32, -1.97, 0.07); Si (7.94, -2.61, 0.08); Si (9.22, -1.18, 0.09); Si (10.29, 0.55, 0.03); Si (11.49, 2.02, -0.01); Si (13.17, 2.39, 0.02); Si (14.34, 1.00, 0.00)

Relaxed: Si12
Energy released: 600 kcal/mol, ±2%

Relaxed positions (Å):
Si (4.14, -0.27, -0.82); Si (5.32, -0.01, 1.19); Si (5.98, 2.08, 0.40); Si (6.24, 0.60, -1.55); Si (7.77, -1.39, -1.89); Si (5.87, -1.90, -0.63); Si (6.22, -2.15, 1.71); Si (8.13, -1.48, 0.49); Si (8.08, 0.78, 0.08); Si (8.22, 2.89, 1.22); Si (9.99, 4.16, 0.65); Si (9.74, 2.27, -0.59)